Electron affinities of radicals (computed, gas phase, 298.15 K, machine-learned potential, ±2 kJ/mol)

| radical | anion | electron affinity (kJ/mol) |
| --- | --- | --- |
| [C]#CCCc1cccc(C)c1 | [C-]#CCCc1cccc(C)c1 | 284 |
| [C]#CCCc1cccc(C=C)c1 | [C-]#CCCc1cccc(C=C)c1 | 288 |
| [C]#CCCc1cccc(C#C)c1 | [C-]#CCCc1cccc(C#C)c1 | 301 |
| [C]#CCCc1cccc(C(=O)O)c1 | [C-]#CCCc1cccc(C(=O)O)c1 | 308 |
| [C]#Cc1cccc(CCC#C)c1 | [C-]#Cc1cccc(CCC#C)c1 | 314 |
| C#CCCc1cccc(C([O])=O)c1 | C#CCCc1cccc(C(=O)[O-])c1 | 354 |